**Reaction energies (calculated, isolated molecules, 298.15 K, from a machine-learned potential, ±3 kJ/mol)**

reaction                                                                   type                                                            reaction enthalpy (kJ/mol)
O=[N+]([O-])c1cncc(Cl)c1O + O = Oc1ccncc1Cl + O[N+](=O)[O-]                reverse of the nitration of the aromatic ring with nitric acid  115
O=[N+]([O-])c1nccc(O)c1O + O = Oc1ccncc1O + O[N+](=O)[O-]                  reverse of the nitration of the aromatic ring with nitric acid  140
O=[N+]([O-])c1ccc(-c2ccncc2O)cc1 + O = Oc1cnccc1-c1ccccc1 + O[N+](=O)[O-]  reverse of the nitration of the aromatic ring with nitric acid  122
O=[N+]([O-])c1cc(C(F)(F)F)c(O)cn1 + O = Oc1cnccc1C(F)(F)F + O[N+](=O)[O-]  reverse of the nitration of the aromatic ring with nitric acid  114
O=[N+]([O-])c1nccc(C2CC2)c1O + O = Oc1cnccc1C1CC1 + O[N+](=O)[O-]          reverse of the nitration of the aromatic ring with nitric acid  137
O=[N+]([O-])c1cncc(O)c1Cc1ccccc1 + O = Oc1cnccc1Cc1ccccc1 + O[N+](=O)[O-]  reverse of the nitration of the aromatic ring with nitric acid  110
O=[N+]([O-])c1nccc(Cl)c1O + O = Oc1cnccc1Cl + O[N+](=O)[O-]                reverse of the nitration of the aromatic ring with nitric acid  121
Oc1cnc(Cl)cc1F + Cl = Oc1cnccc1F + ClCl                                    reverse of the chlorination of the aromatic ring                123
O=[N+]([O-])c1cncc(-c2ccccc2)c1S + O = Sc1ccncc1-c1ccccc1 + O[N+](=O)[O-]  reverse of the nitration of the aromatic ring with nitric acid  108
O=[N+]([O-])c1cc(S)c(Br)cn1 + O = Sc1ccncc1Br + O[N+](=O)[O-]              reverse of the nitration of the aromatic ring with nitric acid  114
O=[N+]([O-])c1ccccc1Cc1cnccc1S + O = Sc1ccncc1Cc1ccccc1 + O[N+](=O)[O-]    reverse of the nitration of the aromatic ring with nitric acid  116
O=[N+]([O-])c1cccc(-c2ccncc2S)c1 + O = Sc1cnccc1-c1ccccc1 + O[N+](=O)[O-]  reverse of the nitration of the aromatic ring with nitric acid  124